## Conformers, calculated (isolated molecules, atoms numbered as in the SMILES, hydrogens last, machine-learned potential, ±0.1 kcal/mol)

### O=C[C@@H](/C=C/CO)C(=O)O

conformer: shape, energy above the lowest (kcal/mol)
1: O1-C2-C3-C4 98°; C2-C3-C4-C5 103°; C4-C5-C6-O7 -120°; C5-C6-O7-H17 58°; C2-C3-C8-O9 -36°, 0.00
2: O1-C2-C3-C4 11°; C2-C3-C4-C5 -125°; C4-C5-C6-O7 -118°; C5-C6-O7-H17 57°; C2-C3-C8-O9 -27°, 0.25
3: O1-C2-C3-C4 -1°; C2-C3-C4-C5 -121°; C4-C5-C6-O7 6°; C5-C6-O7-H17 61°; C2-C3-C8-O9 -116°, 0.52
4: O1-C2-C3-C4 104°; C2-C3-C4-C5 -17°; C4-C5-C6-O7 -6°; C5-C6-O7-H17 -67°; C2-C3-C8-O9 -11°, 0.92
5: O1-C2-C3-C4 -108°; C2-C3-C4-C5 19°; C4-C5-C6-O7 121°; C5-C6-O7-H17 -62°; C2-C3-C8-O9 164°; hydrogen bond O10-H···O1 1.77 Å, 0.98

### O=C[C@@H](/C=C\CO)C(=O)O

1: O1-C2-C3-C4 82°; C2-C3-C4-C5 -86°; C4-C5-C6-O7 2°; C5-C6-O7-H17 62°; C2-C3-C8-O9 -48°; hydrogen bond O7-H···O1 1.96 Å, 0.00
2: O1-C2-C3-C4 -159°; C2-C3-C4-C5 51°; C4-C5-C6-O7 -5°; C5-C6-O7-H17 70°; C2-C3-C8-O9 -71°; hydrogen bond O7-H···O9 1.87 Å, 0.18
3: O1-C2-C3-C4 86°; C2-C3-C4-C5 -80°; C4-C5-C6-O7 -5°; C5-C6-O7-H17 69°; C2-C3-C8-O9 -110°; hydrogen bond O7-H···O1 1.94 Å, 0.22
4: O1-C2-C3-C4 24°; C2-C3-C4-C5 -71°; C4-C5-C6-O7 108°; C5-C6-O7-H17 -61°; C2-C3-C8-O9 -117°; hydrogen bond O7-H···O1 2.13 Å, 0.52
5: O1-C2-C3-C4 78°; C2-C3-C4-C5 -91°; C4-C5-C6-O7 91°; C5-C6-O7-H17 -63°; C2-C3-C8-O9 -45°; hydrogen bond O7-H···O1 2.06 Å, 0.56